**Conformers (computed, isolated molecules, atoms numbered as in the SMILES, hydrogens last, ±0.4 kJ/mol)**

NNc1nc(NC(=O)[C@@H]2S[C@@H]2Br)nc2nnccc12:

{"conformer": "1", "shape": "H20-N1-N2-C3 -76°; N1-N2-C3-N4 9°; N4-C5-N6-C7 -167°; C5-N6-C7-O8 172°; N6-C7-C9-S10 159°", "energy_above_the_lowest_kj_per_mol": 0.0}
{"conformer": "2", "shape": "H20-N1-N2-C3 -38°; N1-N2-C3-N4 -8°; N4-C5-N6-C7 -171°; C5-N6-C7-O8 172°; N6-C7-C9-S10 161°", "energy_above_the_lowest_kj_per_mol": 0.1}
{"conformer": "3", "shape": "H20-N1-N2-C3 91°; N1-N2-C3-N4 -10°; N4-C5-N6-C7 10°; C5-N6-C7-O8 -8°; N6-C7-C9-S10 4°", "energy_above_the_lowest_kj_per_mol": 4.7}
{"conformer": "4", "shape": "H20-N1-N2-C3 -90°; N1-N2-C3-N4 10°; N4-C5-N6-C7 -7°; C5-N6-C7-O8 -8°; N6-C7-C9-S10 6°", "energy_above_the_lowest_kj_per_mol": 4.7}
{"conformer": "5", "shape": "H20-N1-N2-C3 -80°; N1-N2-C3-N4 9°; N4-C5-N6-C7 15°; C5-N6-C7-O8 171°; N6-C7-C9-S10 162°", "energy_above_the_lowest_kj_per_mol": 15.3}

O=C(O)c1nc(Cl)c[nH]1:

{"conformer": "1", "shape": "O1-C2-O3-H10 180°; O1-C2-C4-N5 180°; hydrogen bond O3-H···N5 2.19 Å", "energy_above_the_lowest_kj_per_mol": 0.0}
{"conformer": "2", "shape": "O1-C2-O3-H10 0°; O1-C2-C4-N5 180°", "energy_above_the_lowest_kj_per_mol": 8.0}
{"conformer": "3", "shape": "O1-C2-O3-H10 0°; O1-C2-C4-N5 1°", "energy_above_the_lowest_kj_per_mol": 16.6}